Enthalpies of isomers, computed (gas phase, 298.15 K, ±1 kJ/mol)

**C10H12N6O2**

isomer	ΔH relative to the lowest isomer listed (kJ/mol)
O/N=C/[C@H](CNc1ccccc1)Oc1nnn[nH]1	0.0
O/N=C\[C@H](CNc1ccccc1)Oc1nnn[nH]1	3.4

**C13H21NOS**

isomer	ΔH relative to the lowest isomer listed (kJ/mol)
C(=N\[C@H]1CC[C@H]2CC[C@H]2O1)/[C@@H]1CCCCS1	0.0
C(=N/[C@H]1CC[C@H]2CC[C@@H]2O1)/[C@H]1CCCCS1	41.2
C(=N/[C@H]1CC[C@H]2CC[C@@H]2O1)/[C@@H]1CCCCS1	43.2
C(=N/[C@H]1CC[C@@H]2CC[C@H]2O1)/[C@H]1CCCCS1	46.9

**C10H7ClN2O**

isomer	ΔH relative to the lowest isomer listed (kJ/mol)
N#C[C@H]1NC(=O)[C@@H]1c1ccc(Cl)cc1	0.0
N#C[C@H]1NC(=O)[C@H]1c1ccc(Cl)cc1	2.6

**C10H19PS**

isomer	ΔH relative to the lowest isomer listed (kJ/mol)
C=C[C@H](S/C=C/P(C)C)C(C)C	0.0
C=C[C@H](S/C=C\P(C)C)C(C)C	5.1